Computed isomers (gas phase, 298.15 K)

C13H22NOPSi (±1.1 kJ/mol):

isomer	relative enthalpy (kJ/mol)
C[P@@](COC/C=C\[Si](C)(C)C)c1ccncc1	11.5
C[P@@](COC/C=C/[Si](C)(C)C)c1ccncc1	0.0

C8H15NOS (±0.9 kJ/mol):

isomer	relative enthalpy (kJ/mol)
CSCC(=O)/C=C/CN(C)C	0.0
CSCC(=O)/C=C\CN(C)C	6.3

C15H18 (±3 kJ/mol):

isomer	relative enthalpy (kJ/mol)
CC#C[C@@H]1CC[C@H](c2ccc(C)cc2)C1	70.7
C(/C=C/C1CCC1)=C\Cc1ccccc1	104.7
C=C(C)[C@@H]1CCC=C1c1ccc(C)cc1	0.0
C#CCc1cccc(/C=C/C(C)(C)C)c1	127.8
C#C[C@@H]1CCCC[C@H]1Cc1ccccc1	68.1
C(=C(\c1ccccc1)C1CC1)/C1CCC1	145.0

C13H7N3 (±3 kJ/mol):

isomer	relative enthalpy (kJ/mol)
C#Cc1ccnc(-c2ccc(C#N)cc2)n1	0.0
C#Cc1ccccc1C#Cc1nccnn1	267.0

C5H12O2S (±1.5 kJ/mol):

isomer	relative enthalpy (kJ/mol)
COOCCCCS	286.7
COCCSCCO	72.2
CC[C@@H](O)C[S@](C)=O	50.7
CC[C@@H](C)S(C)(=O)=O	0.0

C8H8F2OS (±2 kJ/mol):

isomer	relative enthalpy (kJ/mol)
C[S@@](=O)c1ccc(C(F)F)cc1	38.3
O=C[C@@H](CC(F)F)c1cccs1	0.0
O[C@@H](/C=C/c1cccs1)C(F)F	29.4